Calculated bonds broken and formed (isolated molecules, 298.15 K, bond dissociation enthalpies in kcal/mol, machine-learned potential, ±0.5 kcal/mol):

C[Si](C)(C)NC(N)=O + O → NC(=O)O + C[Si](C)(C)N; broken C-N in C[Si](C)(C)NC(N)=O 104.6, O-H in O 118.6; formed C-O in NC(=O)O 109.2, N-H in C[Si](C)(C)N 110.5; ΔH 223.2 - 219.7 = 3.5 kcal/mol

ON1CCN(S)CC1 + C → CO + SN1CCNCC1; broken O-N in ON1CCN(S)CC1 63.5, C-H in C 104.7; formed O-C in CO 91.8, N-H in SN1CCNCC1 93.4; ΔH 168.2 - 185.2 = -17.0 kcal/mol